Computed reaction enthalpies from bond strengths (isolated molecules, 298.15 K, bond dissociation enthalpies in kcal/mol, ±0.4 kcal/mol)

C=CCC=COC(C)=O + O (water) -> C=CCC=CO + CC(=O)O (acetic acid); broken C-O in C=CCC=COC(C)=O 100.4, O-H in O (water) 118.6; formed C-O in C=CCC=CO 110.0, O-H in CC(=O)O (acetic acid) 109.3; ΔH 219.0 - 219.3 = -0.3 kcal/mol

C=CCC=CSC + S (hydrogen sulfide) -> CSC=CS + C=CC (propene); broken C-C in C=CCC=CSC 86.6, S-H in S (hydrogen sulfide) 90.9; formed C-S in CSC=CS 88.2, C-H in C=CC (propene) 87.4; ΔH 177.5 - 175.6 = 1.9 kcal/mol

C=CCC=O + ClCl (chlorine) -> Cl (hydrogen chloride) + C=CCC(=O)Cl; broken H-C in C=CCC=O 88.8, Cl-Cl in ClCl (chlorine) 57.8; formed H-Cl in Cl (hydrogen chloride) 103.0, C-Cl in C=CCC(=O)Cl 84.2; ΔH 146.6 - 187.2 = -40.6 kcal/mol

C=CCCC=CC#CC + [H][H] (hydrogen) -> C=CC (propene) + CC#CC=CC; broken C-C in C=CCCC=CC#CC 56.3, H-H in [H][H] (hydrogen) 104.1; formed C-H in C=CC (propene) 87.4, C-H in CC#CC=CC 83.6; ΔH 160.4 - 171.0 = -10.6 kcal/mol

C=CCSC + N (ammonia) -> C=C(N)CSC + [H][H] (hydrogen); broken C-H in C=CCSC 107.9, N-H in N (ammonia) 107.2; formed C-N in C=C(N)CSC 102.7, H-H in [H][H] (hydrogen) 104.1; ΔH 215.1 - 206.8 = 8.3 kcal/mol

C=CC[N+](=O)[O-] + Br (hydrogen bromide) -> O=[N+]([O-])CBr + C=C (ethylene); broken C-C in C=CC[N+](=O)[O-] 100.1, Br-H in Br (hydrogen bromide) 87.2; formed C-Br in O=[N+]([O-])CBr 63.4, C-H in C=C (ethylene) 110.5; ΔH 187.3 - 173.9 = 13.4 kcal/mol